# Calculated bond strengths (gas phase, 298.15 K, ±2 kJ/mol)

## C=C(C=CS(C)=O)CO

bond  radicals formed                                bond dissociation enthalpy (kJ/mol)
C-C   C=[C]CO + [CH]=CS(C)=O                         480.6
C-H   [CH]=C(C=CS(C)=O)CO + hydrogen atom ([H])      472.0
C-H   C=C(C=[C]S(C)=O)CO + hydrogen atom ([H])       462.2
O-H   C=C(C=CS(C)=O)C[O] + hydrogen atom ([H])       444.2
C-H   [CH2]S(=O)C=CC(=C)CO + hydrogen atom ([H])     427.5
C-H   C=C([C]=CS(C)=O)CO + hydrogen atom ([H])       410.0
C-C   C=[C]C=CS(C)=O + [CH2]O                        376.0
C-H   C=C([CH]O)C=CS(C)=O + hydrogen atom ([H])      347.5
C-O   [CH2]C(=C)C=CS(C)=O + hydroxyl radical ([OH])  345.6
C-S   [CH]=CC(=C)CO + C[S]=O                         273.6
C-S   C=C(C=C[S]=O)CO + methyl radical ([CH3])       208.7

## CC(=N)OCOC(F)(F)F

bond  radicals formed                              bond dissociation enthalpy (kJ/mol)
C-F   CC(=N)OCO[C](F)F + fluorine atom ([F])       533.0
C-O   CC(=N)OC[O] + F[C](F)F                       420.6
C-H   CC(=N)O[CH]OC(F)(F)F + hydrogen atom ([H])   419.7
C-O   [CH2]OC(C)=N + [O]C(F)(F)F                   413.7
N-H   CC(=[N])OCOC(F)(F)F + hydrogen atom ([H])    413.1
C-C   methyl radical ([CH3]) + N=[C]OCOC(F)(F)F    405.1
C-H   [CH2]C(=N)OCOC(F)(F)F + hydrogen atom ([H])  403.5
C-O   C[C]=N + [O]COC(F)(F)F                       397.7
C-O   CC(=N)[O] + [CH2]OC(F)(F)F                   341.5

## CNc1ccc(N)nn1

bond  radicals formed                           bond dissociation enthalpy (kJ/mol)
C-H   CNc1c[c]c(N)nn1 + hydrogen atom ([H])     462.6
C-H   CNc1[c]cc(N)nn1 + hydrogen atom ([H])     462.3
C-N   CNc1cc[c]nn1 + amino radical ([NH2])      435.7
C-N   C[NH] + Nc1cc[c]nn1                       422.8
C-H   [CH2]Nc1ccc(N)nn1 + hydrogen atom ([H])   383.2
N-H   CNc1ccc([NH])nn1 + hydrogen atom ([H])    376.9
N-H   C[N]c1ccc(N)nn1 + hydrogen atom ([H])     372.0
C-N   methyl radical ([CH3]) + [NH]c1ccc(N)nn1  302.5

## CC(C)(O)CC(F)(F)F

bond  radicals formed                              bond dissociation enthalpy (kJ/mol)
C-F   CC(C)(O)C[C](F)F + fluorine atom ([F])       530.4
O-H   CC(C)([O])CC(F)(F)F + hydrogen atom ([H])    451.3
C-H   [CH2]C(C)(O)CC(F)(F)F + hydrogen atom ([H])  433.1
C-H   CC(C)(O)[CH]C(F)(F)F + hydrogen atom ([H])   429.8
C-C   [CH2]C(C)(C)O + F[C](F)F                     421.5
C-O   C[C](C)CC(F)(F)F + hydroxyl radical ([OH])   395.5
C-C   C[C](C)O + [CH2]C(F)(F)F                     366.9
C-C   methyl radical ([CH3]) + C[C](O)CC(F)(F)F    357.3

## CN(C)CS(=O)(=O)NCCN

bond  radicals formed                                 bond dissociation enthalpy (kJ/mol)
N-H   CN(C)CS(=O)(=O)[N]CCN + hydrogen atom ([H])     423.1
N-H   CN(C)CS(=O)(=O)NCC[NH] + hydrogen atom ([H])    418.9
C-H   [CH2]N(C)CS(=O)(=O)NCCN + hydrogen atom ([H])   391.2
C-H   CN(C)CS(=O)(=O)N[CH]CN + hydrogen atom ([H])    390.9
C-H   CN(C)[CH]S(=O)(=O)NCCN + hydrogen atom ([H])    388.4
C-H   CN(C)CS(=O)(=O)NC[CH]N + hydrogen atom ([H])    384.9
C-N   CN(C)CS([NH])(=O)=O + [CH2]CN                   383.8
C-N   [CH2]CNS(=O)(=O)CN(C)C + amino radical ([NH2])  367.6
C-N   C[N]C + [CH2]S(=O)(=O)NCCN                      338.7
C-C   [CH2]NS(=O)(=O)CN(C)C + [CH2]N                  331.8
C-N   methyl radical ([CH3]) + C[N]CS(=O)(=O)NCCN     328.3
N-S   CN(C)C[S](=O)=O + [NH]CCN                       278.9
C-S   [CH2]N(C)C + NCCN[S](=O)=O                      271.0

## C=Cc1ccc2cc(C)oc2c1

bond  radicals formed                                bond dissociation enthalpy (kJ/mol)
C-H   C=Cc1ccc2[c]c(C)oc2c1 + hydrogen atom ([H])    502.4
C-C   vinyl radical ([CH]=C) + Cc1cc2cc[c]cc2o1      486.4
C-H   C=Cc1[c]c2oc(C)cc2cc1 + hydrogen atom ([H])    479.6
C-C   C=Cc1ccc2c[c]oc2c1 + methyl radical ([CH3])    474.9
C-H   C=Cc1c[c]c2cc(C)oc2c1 + hydrogen atom ([H])    473.7
C-H   C=Cc1[c]cc2cc(C)oc2c1 + hydrogen atom ([H])    471.0
C-H   [CH]=Cc1ccc2cc(C)oc2c1 + hydrogen atom ([H])   464.0
C-H   C=[C]c1ccc2cc(C)oc2c1 + hydrogen atom ([H])    430.0
C-H   [CH2]c1cc2ccc(C=C)cc2o1 + hydrogen atom ([H])  360.0

## C=CCC(=O)C=CCCO

bond  radicals formed                               bond dissociation enthalpy (kJ/mol)
C-H   [CH]=CCC(=O)C=CCCO + hydrogen atom ([H])      465.0
C-H   C=CCC(=O)[C]=CCCO + hydrogen atom ([H])       455.3
C-H   C=[C]CC(=O)C=CCCO + hydrogen atom ([H])       455.1
C-H   C=CCC(=O)C=[C]CCO + hydrogen atom ([H])       446.6
O-H   C=CCC(=O)C=CCC[O] + hydrogen atom ([H])       443.1
C-C   [CH]=CC(=O)CC=C + [CH2]CO                     427.2
C-C   C=CC[C]=O + [CH]=CCCO                         403.3
C-O   [CH2]CC=CC(=O)CC=C + hydroxyl radical ([OH])  398.7
C-C   vinyl radical ([CH]=C) + [CH2]C(=O)C=CCCO     393.1
C-H   C=CCC(=O)C=CC[CH]O + hydrogen atom ([H])      386.7
C-H   C=CCC(=O)C=C[CH]CO + hydrogen atom ([H])      354.7
C-H   C=C[CH]C(=O)C=CCCO + hydrogen atom ([H])      338.9
C-C   [CH2]C=CC(=O)CC=C + [CH2]O                    292.6
C-C   allyl radical ([CH2]C=C) + O=[C]C=CCCO        286.8

## CN(C[N+](=O)[O-])C(=O)CC1CC1

bond  radicals formed                                         bond dissociation enthalpy (kJ/mol)
C-H   CN(C[N+](=O)[O-])C(=O)CC1[CH]C1 + hydrogen atom ([H])   455.1
C-H   CN(C[N+](=O)[O-])C(=O)C[C]1CC1 + hydrogen atom ([H])    445.2
C-C   [CH2]C(=O)N(C)C[N+](=O)[O-] + [CH]1CC1                  398.0
C-H   [CH2]N(C[N+](=O)[O-])C(=O)CC1CC1 + hydrogen atom ([H])  397.4
C-N   C[N]C[N+](=O)[O-] + O=[C]CC1CC1                         394.5
C-H   CN([CH][N+](=O)[O-])C(=O)CC1CC1 + hydrogen atom ([H])   393.3
C-N   methyl radical ([CH3]) + O=C(CC1CC1)[N]C[N+](=O)[O-]    384.5
C-N   C[N]C(=O)CC1CC1 + [CH2][N+](=O)[O-]                     382.9
C-H   CN(C[N+](=O)[O-])C(=O)[CH]C1CC1 + hydrogen atom ([H])   378.2
C-C   CN([C]=O)C[N+](=O)[O-] + [CH2]C1CC1                     354.8
C-N   [CH2]N(C)C(=O)CC1CC1 + O=[N+][O-]                       235.6